Geometry and vibrations of CC(=O)N[C@]12CCOC[C@H]1c1nnnc(/C(C)=N\O)c1CO2, C13H17N5O4 (calculated, gas phase, Å, at the energy minimum)

39
C13H17N5O4
C 2.5557 1.3789 0.4464
C -1.7920 -0.0612 -1.8740
H 1.3097 -2.3390 0.2908
C 3.5158 1.7500 -0.6596
C -0.7982 0.8999 0.2771
C 1.6082 -0.6502 2.5638
C -0.3891 -1.4194 -0.5967
H -1.2687 -1.9391 1.8608
H -4.5704 1.3381 -0.0961
H -0.6221 -3.4667 1.2212
C 0.7045 -1.4950 3.4419
O -0.1511 0.4368 1.4416
N -3.4957 1.6684 -1.5773
C -1.0200 -0.1916 -0.7289
H -2.7475 2.7461 -3.6664
C 0.4661 -1.7170 0.5962
H 2.0883 -0.3165 -0.5855
H -2.1900 1.1932 -4.3380
H 1.8193 0.3117 3.0261
H 2.5488 -1.1785 2.4024
C -2.1098 1.8833 -3.4993
H -1.7527 1.3066 0.5996
N -1.2682 -2.1940 -2.5783
N 1.8955 0.1932 0.2587
H -1.0707 2.2078 -3.4336
C -2.5181 1.1844 -2.2445
C 0.9692 -0.4026 1.2054
H 4.5292 1.5516 -0.3147
H 3.3447 1.1976 -1.5814
C -0.3525 -2.4970 1.6333
O -3.8015 0.8873 -0.4528
O 0.3854 -2.7248 2.8076
H 3.4289 2.8159 -0.8485
H 1.2060 -1.7515 4.3714
N -0.5225 -2.3908 -1.5080
H -0.2157 -0.9510 3.6759
O 2.3949 2.0769 1.4262
N -1.8943 -1.0475 -2.7742
H -0.2194 1.7059 -0.1885

Frequencies (harmonic, cm-1): 22, 31, 45, 59, 60, 78, 116, 123, 132, 178, 180, 187, 228, 240, 256, 265, 288, 305, 327, 343, 369, 383, 400, 418, 437, 448, 463, 487, 523, 535, 561, 566, 594, 634, 640, 677, 686, 720, 749, 810, 823, 845, 871, 908, 951, 961, 968, 978, 1005, 1014, 1026, 1032, 1044, 1052, 1057, 1060, 1084, 1108, 1131, 1142, 1167, 1176, 1207, 1227, 1251, 1255, 1277, 1289, 1294, 1309, 1327, 1343, 1371, 1382, 1387, 1392, 1400, 1406, 1413, 1421, 1429, 1478, 1480, 1483, 1490, 1492, 1497, 1498, 1514, 1537, 1574, 1595, 1706, 1766, 3001, 3007, 3025, 3043, 3056, 3062, 3070, 3114, 3121, 3124, 3134, 3134, 3136, 3158, 3158, 3634, 3840
Zero-point energy: 815.1 kJ/mol
Entropy at 298.15 K (vibrations below 60 cm^-1 counted as 60): 612.7 J/(mol K)
Rotational constants (GHz): 0.403, 0.229, 0.194